Bond lengths and angles (computed, isolated molecules, atoms numbered as in the SMILES, hydrogens last)

C[S@](=O)[C@H]1C(=O)NC(=O)[C@@H]1S(C)(=O)=O

bond	length (Å)
C1-S2	1.790
S2=O3	1.480
S2-C4	1.835
C4-C5	1.520
C5=O6	1.202
C5-N7	1.381
N7-C8	1.374
C8=O9	1.203
C8-C10	1.523
C10-S11	1.799
S11-C12	1.758
S11=O13	1.433
S11=O14	1.432
C10-C4	1.529
C1-H15	1.086
C1-H16	1.089
C1-H17	1.087
C4-H18	1.090
N7-H19	1.008
C10-H20	1.090
C12-H21	1.086
C12-H22	1.086
C12-H23	1.088

angle	value (degrees)
C1-S2-O3	107.9
C1-S2-C4	98.5
O3-S2-C4	105.4
S2-C4-C5	111.0
S2-C4-C10	107.1
C5-C4-C10	104.6
C4-C5-O6	127.3
C4-C5-N7	107.2
O6-C5-N7	125.5
C5-N7-C8	115.1
N7-C8-O9	126.4
N7-C8-C10	106.9
O9-C8-C10	126.6
C8-C10-S11	110.5

C[S@](=O)[C@@H]1C(=O)NC(=O)[C@@H]1S(C)(=O)=O

bond	length (Å)
C1-S2	1.792
S2=O3	1.488
S2-C4	1.832
C4-C5	1.523
C5=O6	1.203
C5-N7	1.380
N7-C8	1.390
C8=O9	1.196
C8-C10	1.533
C10-S11	1.829
S11-C12	1.759
S11=O13	1.429
S11=O14	1.434
C10-C4	1.533
C1-H15	1.088
C1-H16	1.089
C1-H17	1.087
C4-H18	1.094
N7-H19	1.008
C10-H20	1.086
C12-H21	1.087
C12-H22	1.086
C12-H23	1.088

angle	value (degrees)
C1-S2-O3	106.4
C1-S2-C4	95.0
O3-S2-C4	103.6
S2-C4-C5	114.0
S2-C4-C10	118.4
C5-C4-C10	104.2
C4-C5-O6	127.4
C4-C5-N7	106.3
O6-C5-N7	126.2
C5-N7-C8	114.2
N7-C8-O9	126.2
N7-C8-C10	106.0
O9-C8-C10	127.8
C8-C10-S11	106.0

C=CC/C=C\CCCl

bond	length (Å)
C1=C2	1.332
C2-C3	1.506
C3-C4	1.497
C4=C5	1.336
C5-C6	1.500
C6-C7	1.520
C7-Cl8	1.788
C1-H9	1.080
C1-H10	1.082
C2-H11	1.084
C3-H12	1.092
C3-H13	1.093
C4-H14	1.084
C5-H15	1.084
C6-H16	1.088
C6-H17	1.090
C7-H18	1.087
C7-H19	1.086

angle	value (degrees)
C1-C2-C3	125.6
C2-C3-C4	114.1
C3-C4-C5	126.5
C4-C5-C6	126.2
C5-C6-C7	109.7
C6-C7-Cl8	111.1